# Computed bonds broken and formed (gas phase, 298.15 K, bond dissociation enthalpies in kJ/mol, ±2 kJ/mol)

NC(=O)c1nccc(C(=O)O)n1 + Cl → NC(=O)c1nccc(Cl)n1 + O=CO
Broken: C-C in NC(=O)c1nccc(C(=O)O)n1 422, Cl-H in Cl 431
Formed: C-Cl in NC(=O)c1nccc(Cl)n1 384, C-H in O=CO 412
ΔH = 853 - 796 = 57 kJ/mol

Fc1ccc(C2CCCC2)cc1 + ClCl → ClC1CCCC1 + Fc1ccc(Cl)cc1
Broken: C-C in Fc1ccc(C2CCCC2)cc1 417, Cl-Cl in ClCl 242
Formed: C-Cl in ClC1CCCC1 349, C-Cl in Fc1ccc(Cl)cc1 406
ΔH = 659 - 755 = -96 kJ/mol